**Geometry, computed (isolated molecules, Å, at the energy minimum)**

27
C7H15NO3Si
H 3.0491 1.8646 0.5225
H 2.6225 0.8267 1.8853
O -2.2085 -0.3212 -1.2489
H -2.0016 -2.5705 -2.2417
Si 1.0227 0.5463 0.0147
O -2.3189 1.5163 0.6750
C -0.4396 0.0278 1.1356
C 2.2150 1.4698 1.1043
H 2.0743 -1.7003 0.1787
N -1.6152 -2.4827 -1.3190
H -0.0037 2.5433 -1.0101
H 1.1464 -1.5587 -1.3203
H -2.0900 -1.3648 1.3685
H -0.2510 1.1339 -2.0391
H 1.7088 2.3039 1.5915
C 1.8063 -1.0242 -0.6354
O -0.9710 1.9935 2.3622
H 2.7219 -0.7890 -1.1802
C -1.2692 1.2541 1.4567
H -0.5690 -2.1065 0.9167
H -2.3481 0.8954 -0.0857
C -1.2085 -1.2431 0.7321
H 1.3280 1.9306 -1.9896
C -1.7120 -1.2944 -0.6910
C 0.4656 1.6344 -1.3894
H 0.0554 -0.2024 2.0817
H -1.2096 -3.2829 -0.8753

Structure: C[Si](C)(C)[C@H](CC(N)=O)C(=O)O

29
C8H16O4Si
H -1.1090 -2.0841 -1.6363
C 1.1059 -0.5260 0.1563
H 2.8042 0.1785 -0.9977
C 0.1472 0.5822 -0.2847
H 2.7879 0.7456 0.6565
H -2.6009 1.9372 -1.4277
C 0.2446 1.7715 0.6077
H -3.0269 -1.2158 1.3917
H 5.3225 -1.5879 0.6119
O 0.4891 1.7486 1.7900
H 0.3640 0.9064 -1.3062
H -2.8096 -1.6543 -1.7820
C 3.5046 -1.2230 0.4095
H -3.8542 0.9987 -0.6104
H -1.7499 -0.2671 2.1601
C -2.8307 1.3681 -0.5267
Si -1.6531 -0.0586 -0.2998
H 0.0343 3.6253 0.6253
H -2.7922 2.0554 0.3190
O 4.7926 -0.8224 0.3568
O 3.1888 -2.3408 0.7227
C -1.9787 -0.9224 1.3182
H 0.9330 -1.4245 -0.4367
C 2.5638 -0.1166 0.0264
O -0.0119 2.9300 -0.0434
H 0.9020 -0.7894 1.1931
C -1.7991 -1.2454 -1.7324
H -1.3719 -1.8226 1.4198
H -1.5967 -0.7462 -2.6810

Structure: C[Si](C)(C)[C@H](CCC(=O)O)C(=O)O

26
C7H15FO2Si
C -0.2671 1.5830 0.8173
C 2.2233 -0.6368 0.0770
H 0.0320 2.2073 -0.0257
H 2.5824 0.3555 0.3519
C -1.3499 2.3023 1.5852
C -0.7037 0.2041 0.3179
C 0.7539 0.5714 -2.3328
H -1.9249 -2.2310 1.9570
H -1.6256 0.2812 -0.2627
H -1.6872 1.7190 2.4410
C 0.0698 -2.2491 -1.3885
F -2.4512 2.5105 0.7583
H -0.0133 -2.9326 -0.5440
O -1.8596 -1.6774 1.1685
H -0.2068 0.6946 -2.8342
H 0.7945 -2.6657 -2.0903
H 2.1151 -1.2167 0.9947
H -0.9005 -2.2176 -1.8850
H 0.5956 1.4774 1.4768
O -0.3949 -0.6795 2.5333
H 2.9925 -1.1109 -0.5344
H 1.1253 1.5607 -2.0657
C -0.9486 -0.7219 1.4606
Si 0.6069 -0.5492 -0.8477
H 1.4518 0.1415 -3.0534
H -1.0097 3.2797 1.9250

Structure: C[Si](C)(C)[C@H](CCF)C(=O)O